# Proton affinity by substituent, calculated (gas phase, 298.15 K, from a machine-learned potential, ±0.019 eV)

substituent: molecule, product, proton affinity (eV)
4-cyanophenyl: CCCC(O)(C#N)c1ccc(C#N)cc1, CCCC(O)(C#[NH+])c1ccc(C#N)cc1, 8.069
H: CCCC(O)C#N, CCCC(O)C#[NH+], 8.154
methoxycarbonyl: CCCC(O)(C#N)C(=O)OC, CCCC(O)(C#[NH+])C(=O)OC, 8.224
ethyl: CCCC(O)(C#N)CC, CCCC(O)(C#[NH+])CC, 8.325
isopropenyl: C=C(C)C(O)(C#N)CCC, C=C(C)C(O)(C#[NH+])CCC, 8.336